Calculated enthalpies of homolysis (gas phase, 298.15 K, some bonds left out, ±3 kJ/mol):

**NCC1CCC1=O**

{"bond": "C-H", "radicals_formed": "NCC1[CH]CC1=O + [H]", "enthalpy_of_homolysis_kj_per_mol": 426}
{"bond": "N-H", "radicals_formed": "[NH]CC1CCC1=O + [H]", "enthalpy_of_homolysis_kj_per_mol": 421}
{"bond": "C-H", "radicals_formed": "NCC1C[CH]C1=O + [H]", "enthalpy_of_homolysis_kj_per_mol": 392}
{"bond": "C-H", "radicals_formed": "NC[C]1CCC1=O + [H]", "enthalpy_of_homolysis_kj_per_mol": 382}
{"bond": "C-H", "radicals_formed": "N[CH]C1CCC1=O + [H]", "enthalpy_of_homolysis_kj_per_mol": 381}
{"bond": "C-N", "radicals_formed": "[NH2] + [CH2]C1CCC1=O", "enthalpy_of_homolysis_kj_per_mol": 359}
{"bond": "C-C", "radicals_formed": "[CH2]N + O=C1[CH]CC1", "enthalpy_of_homolysis_kj_per_mol": 323}

**CC(C)C(CC=O)C1(F)CCC1C(=O)Nc1coc([N+](=O)[O-])n1**

{"bond": "C-H", "radicals_formed": "CC(C)C(CC=O)C1(F)CCC1C(=O)Nc1[c]oc([N+](=O)[O-])n1 + [H]", "enthalpy_of_homolysis_kj_per_mol": 518}
{"bond": "C-N", "radicals_formed": "CC(C)C(CC=O)C1(F)CCC1C([NH])=O + O=[N+]([O-])c1n[c]co1", "enthalpy_of_homolysis_kj_per_mol": 510}
{"bond": "C-F", "radicals_formed": "CC(C)C(CC=O)[C]1CCC1C(=O)Nc1coc([N+](=O)[O-])n1 + [F]", "enthalpy_of_homolysis_kj_per_mol": 481}
{"bond": "C-H", "radicals_formed": "[CH2]C(C)C(CC=O)C1(F)CCC1C(=O)Nc1coc([N+](=O)[O-])n1 + [H]", "enthalpy_of_homolysis_kj_per_mol": 423}
{"bond": "C-H", "radicals_formed": "CC(C)C(CC=O)C1(F)[CH]CC1C(=O)Nc1coc([N+](=O)[O-])n1 + [H]", "enthalpy_of_homolysis_kj_per_mol": 420}
{"bond": "C-H", "radicals_formed": "CC(C)C(CC=O)C1(F)C[CH]C1C(=O)Nc1coc([N+](=O)[O-])n1 + [H]", "enthalpy_of_homolysis_kj_per_mol": 419}
{"bond": "N-H", "radicals_formed": "CC(C)C(CC=O)C1(F)CCC1C(=O)[N]c1coc([N+](=O)[O-])n1 + [H]", "enthalpy_of_homolysis_kj_per_mol": 418}
{"bond": "C-H", "radicals_formed": "C[C](C)C(CC=O)C1(F)CCC1C(=O)Nc1coc([N+](=O)[O-])n1 + [H]", "enthalpy_of_homolysis_kj_per_mol": 405}
{"bond": "C-H", "radicals_formed": "CC(C)C(CC=O)C1(F)CC[C]1C(=O)Nc1coc([N+](=O)[O-])n1 + [H]", "enthalpy_of_homolysis_kj_per_mol": 394}
{"bond": "C-C", "radicals_formed": "CC(C)C(CC=O)C1(F)[CH]CC1 + O=[C]Nc1coc([N+](=O)[O-])n1", "enthalpy_of_homolysis_kj_per_mol": 394}
{"bond": "C-H", "radicals_formed": "CC(C)[C](CC=O)C1(F)CCC1C(=O)Nc1coc([N+](=O)[O-])n1 + [H]", "enthalpy_of_homolysis_kj_per_mol": 391}
{"bond": "C-H", "radicals_formed": "CC(C)C([CH]C=O)C1(F)CCC1C(=O)Nc1coc([N+](=O)[O-])n1 + [H]", "enthalpy_of_homolysis_kj_per_mol": 384}
{"bond": "C-C", "radicals_formed": "CC(C)[CH]CC=O + O=C(Nc1coc([N+](=O)[O-])n1)C1CC[C]1F", "enthalpy_of_homolysis_kj_per_mol": 383}
{"bond": "C-H", "radicals_formed": "CC(C)C(C[C]=O)C1(F)CCC1C(=O)Nc1coc([N+](=O)[O-])n1 + [H]", "enthalpy_of_homolysis_kj_per_mol": 381}
{"bond": "C-N", "radicals_formed": "CC(C)C(CC=O)C1(F)CCC1[C]=O + [NH]c1coc([N+](=O)[O-])n1", "enthalpy_of_homolysis_kj_per_mol": 364}
{"bond": "C-C", "radicals_formed": "[CH3] + C[CH]C(CC=O)C1(F)CCC1C(=O)Nc1coc([N+](=O)[O-])n1", "enthalpy_of_homolysis_kj_per_mol": 361}
{"bond": "C-C", "radicals_formed": "[CH2]C(C(C)C)C1(F)CCC1C(=O)Nc1coc([N+](=O)[O-])n1 + [CH]=O", "enthalpy_of_homolysis_kj_per_mol": 356}
{"bond": "C-C", "radicals_formed": "C[CH]C + O=CC[CH]C1(F)CCC1C(=O)Nc1coc([N+](=O)[O-])n1", "enthalpy_of_homolysis_kj_per_mol": 355}
{"bond": "C-C", "radicals_formed": "CC(C)[CH]C1(F)CCC1C(=O)Nc1coc([N+](=O)[O-])n1 + [CH2]C=O", "enthalpy_of_homolysis_kj_per_mol": 342}